Proton affinities (calculated, isolated molecules, 298.15 K, ±2 kJ/mol):

CP(C)C1CCC(=O)N1:

ion formed: atom, proton affinity (kJ/mol)
- C[PH+](C)C1CCC(=O)N1: P, 930.5
- CP(C)C1CCC(=[OH+])N1: O, 904.8

CS(=O)(=O)C1CCC(=O)N1:

- CS(=O)(=O)C1CCC(=[OH+])N1: O, 868.7
- CS(=O)(=[OH+])C1CCC(=O)N1: O, 791.9

CS(=O)C1CCC(=O)N1:

- CS(=O)C1CCC(=[OH+])N1: O, 885.8
- CS(=[OH+])C1CCC(=O)N1: O, 877.3

Cc1ccc(C2CCC(=O)N2)cc1:

- Cc1ccc(C2CCC(=[OH+])N2)cc1: O, 907.5

N#CCC1CCC(=O)N1:

- N#CCC1CCC(=[OH+])N1: O, 879.8
- [NH+]#CCC1CCC(=O)N1: N, 783.6

NC(=O)C1CCC(=O)N1:

- NC(=O)C1CCC(=[OH+])N1: O, 892.5
- NC(=[OH+])C1CCC(=O)N1: O, 862.7

NCC1CCC(=O)N1:

- NCC1CCC(=[OH+])N1: O, 915.3
- [NH3+]CC1CCC(=O)N1: N, 900.0

Nc1ccc(C2CCC(=O)N2)cc1:

- Nc1ccc(C2CCC(=[OH+])N2)cc1: O, 916.4
- [NH3+]c1ccc(C2CCC(=O)N2)cc1: N, 870.5

O=C1CCC(C(=O)O)N1:

- O=C(O)C1CCC(=[OH+])N1: O, 880.8
- O=C1CCC(C(O)=[OH+])N1: O, 799.7

O=C1CCC(C(F)(F)F)N1:

- [OH+]=C1CCC(C(F)(F)F)N1: O, 857.8

O=C1CCC(CCO)N1:

- OCCC1CCC(=[OH+])N1: O, 928.1

O=C1CCC(CCl)N1:

- [OH+]=C1CCC(CCl)N1: O, 888.7